# Proton affinities of CCCOC(=O)C=CS(C)(=O)=O (computed, isolated molecules, 298.15 K, machine-learned potential, ±0.5 kcal/mol)

ion formed,atom,proton affinity (kcal/mol)
CCCOC(=[OH+])C=CS(C)(=O)=O,O,206.5
CCCOC(=O)C=CS(C)(=O)=[OH+],O,193.2